Conformers, calculated (gas phase, atoms numbered as in the SMILES, hydrogens last, ±0.4 kJ/mol)

COC(=O)COC(=O)c1cccc(OC)c1:

conformer  shape                                                                                   energy above the lowest (kJ/mol)
1          C1-O2-C3-O4 0°; O2-C3-C5-O6 -173°; C3-C5-O6-C7 75°; C5-O6-C7-O8 4°; O6-C7-C9-C10 -172°  0.00
2          C1-O2-C3-O4 3°; O2-C3-C5-O6 13°; C3-C5-O6-C7 71°; C5-O6-C7-O8 2°; O6-C7-C9-C10 4°       0.45
3          C1-O2-C3-O4 3°; O2-C3-C5-O6 15°; C3-C5-O6-C7 69°; C5-O6-C7-O8 2°; O6-C7-C9-C10 -1°      0.48
4          C1-O2-C3-O4 -1°; O2-C3-C5-O6 -174°; C3-C5-O6-C7 73°; C5-O6-C7-O8 4°; O6-C7-C9-C10 179°  1.70
5          C1-O2-C3-O4 4°; O2-C3-C5-O6 15°; C3-C5-O6-C7 69°; C5-O6-C7-O8 1°; O6-C7-C9-C10 -176°    1.86

COC(=O)COC(=O)c1cccc(SC)c1:

conformer  shape                                                                                    energy above the lowest (kJ/mol)
1          C1-O2-C3-O4 0°; O2-C3-C5-O6 176°; C3-C5-O6-C7 -74°; C5-O6-C7-O8 -5°; O6-C7-C9-C10 -5°    0.00
2          C1-O2-C3-O4 0°; O2-C3-C5-O6 -172°; C3-C5-O6-C7 72°; C5-O6-C7-O8 4°; O6-C7-C9-C10 -1°     0.01
3          C1-O2-C3-O4 0°; O2-C3-C5-O6 -175°; C3-C5-O6-C7 74°; C5-O6-C7-O8 4°; O6-C7-C9-C10 -178°   2.36
4          C1-O2-C3-O4 0°; O2-C3-C5-O6 174°; C3-C5-O6-C7 -74°; C5-O6-C7-O8 -5°; O6-C7-C9-C10 173°   5.48
5          C1-O2-C3-O4 -1°; O2-C3-C5-O6 -175°; C3-C5-O6-C7 72°; C5-O6-C7-O8 5°; O6-C7-C9-C10 -179°  6.28

COC(=O)c1cccc(C(=O)OCC(C)C)c1:

conformer  shape                                                                                             energy above the lowest (kJ/mol)
1          C1-O2-C3-O4 0°; O2-C3-C5-C6 -180°; C8-C9-C10-O11 0°; C9-C10-O12-C13 179°; C10-O12-C13-C14 180°    0.00
2          C1-O2-C3-O4 0°; O2-C3-C5-C6 1°; C8-C9-C10-O11 2°; C9-C10-O12-C13 -179°; C10-O12-C13-C14 84°       0.50
3          C1-O2-C3-O4 0°; O2-C3-C5-C6 180°; C8-C9-C10-O11 -177°; C9-C10-O12-C13 -179°; C10-O12-C13-C14 84°  0.56
4          C1-O2-C3-O4 0°; O2-C3-C5-C6 178°; C8-C9-C10-O11 -3°; C9-C10-O12-C13 -180°; C10-O12-C13-C14 177°   0.97
5          C1-O2-C3-O4 0°; O2-C3-C5-C6 1°; C8-C9-C10-O11 -178°; C9-C10-O12-C13 -178°; C10-O12-C13-C14 84°    2.48